## Calculated conformers (isolated molecules, atoms numbered as in the SMILES, hydrogens last, ±0.4 kJ/mol)

### CC(C)(CC(=O)O)C(F)(F)F

conformer: shape | relative energy (kJ/mol)
1: C1-C2-C4-C5 -62°; C2-C4-C5-O6 0°; C4-C5-O7-H20 -180°; C1-C2-C8-F9 180° | 0.00
2: C1-C2-C4-C5 70°; C2-C4-C5-O6 -73°; C4-C5-O7-H20 -180°; C1-C2-C8-F9 62° | 2.10
3: C1-C2-C4-C5 58°; C2-C4-C5-O6 -69°; C4-C5-O7-H20 -179°; C1-C2-C8-F9 62° | 5.46
4: C1-C2-C4-C5 -65°; C2-C4-C5-O6 -113°; C4-C5-O7-H20 180°; C1-C2-C8-F9 58° | 9.12
5: C1-C2-C4-C5 -62°; C2-C4-C5-O6 -1°; C4-C5-O7-H20 0°; C1-C2-C8-F9 -60° | 20.01

### CC[C@](O)(C#N)C(N)=O

1: C1-C2-C3-O4 58°; C2-C3-O4-H15 106°; C2-C3-C7-N8 76°; C3-C7-N8-H16 18°; hydrogen bond O4-H···O9 1.95 Å | 0.00
2: C1-C2-C3-O4 -64°; C2-C3-O4-H15 115°; C2-C3-C7-N8 68°; C3-C7-N8-H16 175°; hydrogen bond O4-H···O9 1.94 Å | 0.29
3: C1-C2-C3-O4 175°; C2-C3-O4-H15 96°; C2-C3-C7-N8 90°; C3-C7-N8-H16 14°; hydrogen bond O4-H···O9 2.02 Å | 2.89
4: C1-C2-C3-O4 63°; C2-C3-O4-H15 -154°; C2-C3-C7-N8 -108°; C3-C7-N8-H16 175° | 11.94
5: C1-C2-C3-O4 -59°; C2-C3-O4-H15 -149°; C2-C3-C7-N8 -115°; C3-C7-N8-H16 175° | 12.69

### CC(=O)N[C@@H]1[C@H]2C[C@H]21

1: C1-C2-N4-C5 -175°; C2-N4-C5-C6 -98° | 0.00
2: C1-C2-N4-C5 9°; C2-N4-C5-C6 -86° | 2.13
3: C1-C2-N4-C5 -177°; C2-N4-C5-C6 34° | 6.50

### OC(O)(F)[C@]1(Br)CCCOC1

1: H12-O1-C2-O3 179°; O1-C2-O3-H13 41°; O1-C2-C5-Br6 -56°; C2 on C5 equatorial; Br6 on C5 axial | 0.00
2: H12-O1-C2-O3 -73°; O1-C2-O3-H13 -41°; O1-C2-C5-Br6 -58°; C2 on C5 equatorial; Br6 on C5 axial | 5.73
3: H12-O1-C2-O3 -71°; O1-C2-O3-H13 78°; O1-C2-C5-Br6 -65°; C2 on C5 equatorial; Br6 on C5 axial | 17.40
4: H12-O1-C2-O3 38°; O1-C2-O3-H13 154°; O1-C2-C5-Br6 62°; hydrogen bond O3-H···O10 1.94 Å | 17.55
5: H12-O1-C2-O3 53°; O1-C2-O3-H13 58°; O1-C2-C5-Br6 -179°; C2 on C5 equatorial; Br6 on C5 axial | 22.92

### CC(C)[C@H](C=O)/C=C/c1cccs1

1: C1-C2-C4-C5 174°; C2-C4-C5-O6 -20°; C2-C4-C7-C8 -127°; C7-C8-C9-C10 -175° | 0.00
2: C1-C2-C4-C5 -165°; C2-C4-C5-O6 -117°; C2-C4-C7-C8 -101°; C7-C8-C9-C10 179° | 1.74
3: C1-C2-C4-C5 -64°; C2-C4-C5-O6 -20°; C2-C4-C7-C8 -130°; C7-C8-C9-C10 8° | 4.35
4: C1-C2-C4-C5 -179°; C2-C4-C5-O6 128°; C2-C4-C7-C8 27°; C7-C8-C9-C10 178° | 4.69
5: C1-C2-C4-C5 -165°; C2-C4-C5-O6 -118°; C2-C4-C7-C8 -102°; C7-C8-C9-C10 3° | 5.95

### CC(C)[C@H](C=O)/C=C\c1cccs1

1: C1-C2-C4-C5 -58°; C2-C4-C5-O6 126°; C2-C4-C7-C8 -143°; C7-C8-C9-C10 -30° | 0.00
2: C1-C2-C4-C5 173°; C2-C4-C5-O6 -17°; C2-C4-C7-C8 -133°; C7-C8-C9-C10 -38° | 5.56
3: C1-C2-C4-C5 -71°; C2-C4-C5-O6 109°; C2-C4-C7-C8 -146°; C7-C8-C9-C10 -23° | 7.70
4: C1-C2-C4-C5 68°; C2-C4-C5-O6 -125°; C2-C4-C7-C8 -107°; C7-C8-C9-C10 -52° | 8.41
5: C1-C2-C4-C5 73°; C2-C4-C5-O6 4°; C2-C4-C7-C8 -123°; C7-C8-C9-C10 41° | 9.28